Conformers, computed (isolated molecules, atoms numbered as in the SMILES, hydrogens last, ±0.1 kcal/mol):

COCC(=O)CC(=O)c1ccc(OC)cc1

conformer  shape                                                                                      energy above the lowest (kcal/mol)
1          C1-O2-C3-C4 167°; O2-C3-C4-O5 162°; C3-C4-C6-C7 -61°; C4-C6-C7-O8 -12°; C6-C7-C9-C10 0°    0.00
2          C1-O2-C3-C4 -166°; O2-C3-C4-O5 -161°; C3-C4-C6-C7 61°; C4-C6-C7-O8 8°; C6-C7-C9-C10 178°   0.01
3          C1-O2-C3-C4 -165°; O2-C3-C4-O5 -163°; C3-C4-C6-C7 61°; C4-C6-C7-O8 14°; C6-C7-C9-C10 180°  0.05
4          C1-O2-C3-C4 -73°; O2-C3-C4-O5 -6°; C3-C4-C6-C7 -83°; C4-C6-C7-O8 91°; C6-C7-C9-C10 10°     1.02
5          C1-O2-C3-C4 170°; O2-C3-C4-O5 141°; C3-C4-C6-C7 -76°; C4-C6-C7-O8 90°; C6-C7-C9-C10 -171°  1.29

COCC(=O)CC(=O)c1ccncc1

conformer  shape                                                                                       energy above the lowest (kcal/mol)
1          C1-O2-C3-C4 -170°; O2-C3-C4-O5 -162°; C3-C4-C6-C7 62°; C4-C6-C7-O8 10°; C6-C7-C9-C10 178°   0.00
2          C1-O2-C3-C4 -161°; O2-C3-C4-O5 -159°; C3-C4-C6-C7 46°; C4-C6-C7-O8 43°; C6-C7-C9-C10 -157°  0.22
3          C1-O2-C3-C4 -162°; O2-C3-C4-O5 -160°; C3-C4-C6-C7 47°; C4-C6-C7-O8 42°; C6-C7-C9-C10 -155°  0.22
4          C1-O2-C3-C4 74°; O2-C3-C4-O5 4°; C3-C4-C6-C7 84°; C4-C6-C7-O8 -90°; C6-C7-C9-C10 -14°       1.30

COc1ccc(C(=O)CC(=O)C(F)(F)F)cc1

conformer  shape                                                                                             energy above the lowest (kcal/mol)
1          C1-O2-C3-C4 -180°; C5-C6-C7-O8 -179°; C6-C7-C9-C10 178°; C7-C9-C10-O11 103°; C9-C10-C12-F13 140°  0.00
2          C1-O2-C3-C4 -1°; C5-C6-C7-O8 178°; C6-C7-C9-C10 -73°; C7-C9-C10-O11 -18°; C9-C10-C12-F13 171°     0.27
3          C1-O2-C3-C4 -180°; C5-C6-C7-O8 176°; C6-C7-C9-C10 -68°; C7-C9-C10-O11 117°; C9-C10-C12-F13 -171°  0.36

COc1ccc(C(=O)CC(=O)CCO)cc1

conformer  shape                                                                                                                               energy above the lowest (kcal/mol)
1          C1-O2-C3-C4 0°; C5-C6-C7-O8 -173°; C6-C7-C9-C10 -83°; C7-C9-C10-O11 106°; C9-C10-C12-C13 169°; hydrogen bond O14-H···O11 2.16 Å     0.00
2          C1-O2-C3-C4 1°; C5-C6-C7-O8 -8°; C6-C7-C9-C10 85°; C7-C9-C10-O11 -103°; C9-C10-C12-C13 -169°; hydrogen bond O14-H···O11 2.16 Å      0.19
3          C1-O2-C3-C4 179°; C5-C6-C7-O8 -8°; C6-C7-C9-C10 88°; C7-C9-C10-O11 -79°; C9-C10-C12-C13 -60°; hydrogen bond O14-H···O8 1.86 Å       0.44
4          C1-O2-C3-C4 -179°; C5-C6-C7-O8 180°; C6-C7-C9-C10 -179°; C7-C9-C10-O11 105°; C9-C10-C12-C13 174°; hydrogen bond O14-H···O11 2.15 Å  0.83

COc1ccc(C(=O)CC(=O)CCl)cc1

conformer  shape                                                                                              energy above the lowest (kcal/mol)
1          C1-O2-C3-C4 -179°; C5-C6-C7-O8 1°; C6-C7-C9-C10 176°; C7-C9-C10-O11 118°; C9-C10-C12-Cl13 -33°     0.00
2          C1-O2-C3-C4 -180°; C5-C6-C7-O8 180°; C6-C7-C9-C10 -173°; C7-C9-C10-O11 -119°; C9-C10-C12-Cl13 31°  0.00
3          C1-O2-C3-C4 -180°; C5-C6-C7-O8 -180°; C6-C7-C9-C10 177°; C7-C9-C10-O11 118°; C9-C10-C12-Cl13 -33°  0.01
4          C1-O2-C3-C4 -1°; C5-C6-C7-O8 11°; C6-C7-C9-C10 -90°; C7-C9-C10-O11 100°; C9-C10-C12-Cl13 -71°      0.77

COc1ccc(C(=O)CC(=O)OC(F)(F)F)cc1

conformer  shape                                                                                           energy above the lowest (kcal/mol)
1          C1-O2-C3-C4 -180°; C5-C6-C7-O8 7°; C6-C7-C9-C10 62°; C7-C9-C10-O11 -126°; C9-C10-O12-C13 -179°  0.00
2          C1-O2-C3-C4 180°; C5-C6-C7-O8 7°; C6-C7-C9-C10 60°; C7-C9-C10-O11 -132°; C9-C10-O12-C13 -179°   0.03
3          C1-O2-C3-C4 1°; C5-C6-C7-O8 2°; C6-C7-C9-C10 177°; C7-C9-C10-O11 102°; C9-C10-O12-C13 175°      0.04
4          C1-O2-C3-C4 0°; C5-C6-C7-O8 -7°; C6-C7-C9-C10 -62°; C7-C9-C10-O11 128°; C9-C10-O12-C13 179°     0.19
5          C1-O2-C3-C4 0°; C5-C6-C7-O8 -5°; C6-C7-C9-C10 -65°; C7-C9-C10-O11 123°; C9-C10-O12-C13 179°     0.20